# Vibrations (computed, gas phase, harmonic)

## N#Cc1nnn([C@H](N)C(N)=O)n1, C4H5N7O

Vibrational wavenumbers, cm⁻¹: 47, 59, 67, 124, 172, 231, 275, 302, 361, 364, 407, 488, 509, 560, 566, 583, 636, 695, 724, 755, 822, 857, 933, 1048, 1098, 1107, 1143, 1194, 1230, 1254, 1340, 1372, 1386, 1421, 1429, 1501, 1605, 1676, 1796, 2311, 3114, 3515, 3600, 3607, 3742
Zero-point energy: 311.2 kJ/mol
Entropy at 298.15 K (vibrations below 60 cm^-1 counted as 60): 433.4 J/(mol K)
Rotational constants (GHz): 2.061, 0.548, 0.536

## CC[C@H]1CCC[C@H]2C[C@H](S(C)(=O)=O)N[C@H]12, C11H21NO2S

Vibrational wavenumbers, cm⁻¹: 42, 55, 70, 100, 138, 163, 189, 208, 210, 238, 258, 276, 291, 326, 342, 362, 402, 418, 446, 488, 512, 531, 539, 582, 644, 691, 772, 784, 847, 851, 861, 876, 906, 916, 951, 966, 969, 973, 983, 1031, 1047, 1064, 1072, 1095, 1111, 1133, 1137, 1150, 1168, 1180, 1191, 1213, 1243, 1259, 1274, 1282, 1299, 1306, 1319, 1338, 1343, 1346, 1352, 1364, 1377, 1382, 1391, 1394, 1417, 1420, 1421, 1449, 1457, 1471, 1490, 1492, 1496, 1498, 1504, 1508, 1516, 2923, 3003, 3008, 3015, 3018, 3029, 3039, 3044, 3055, 3056, 3063, 3070, 3077, 3081, 3086, 3112, 3119, 3121, 3165, 3185, 3565
Zero-point energy: 837.5 kJ/mol
Entropy at 298.15 K (vibrations below 60 cm^-1 counted as 60): 513.2 J/(mol K)
Rotational constants (GHz): 0.922, 0.342, 0.281

## CC[C@H]1CCC[C@H]2C[C@H](S(C)(=O)=O)N[C@@H]12, C11H21NO2S

Vibrational wavenumbers, cm⁻¹: 34, 51, 81, 95, 144, 170, 175, 187, 199, 227, 250, 284, 299, 327, 353, 366, 403, 432, 453, 498, 518, 538, 595, 632, 666, 737, 776, 781, 815, 824, 877, 882, 915, 917, 937, 957, 972, 973, 989, 1013, 1039, 1042, 1067, 1079, 1106, 1123, 1124, 1159, 1174, 1180, 1188, 1228, 1236, 1270, 1278, 1288, 1302, 1308, 1318, 1331, 1346, 1349, 1357, 1362, 1373, 1384, 1386, 1397, 1412, 1419, 1425, 1447, 1462, 1462, 1484, 1492, 1493, 1500, 1505, 1510, 1516, 2988, 3006, 3015, 3024, 3025, 3030, 3034, 3044, 3055, 3060, 3060, 3064, 3073, 3074, 3081, 3106, 3114, 3114, 3165, 3173, 3533
Zero-point energy: 838.0 kJ/mol
Entropy at 298.15 K (vibrations below 60 cm^-1 counted as 60): 511.2 J/(mol K)
Rotational constants (GHz): 0.885, 0.394, 0.309

## CC[C@H]1CCC[C@H]2C[C@@H](S(C)(=O)=O)N[C@@H]12, C11H21NO2S

Vibrational wavenumbers, cm⁻¹: 45, 51, 76, 102, 140, 173, 182, 190, 213, 247, 263, 272, 307, 325, 341, 382, 388, 422, 450, 500, 524, 542, 594, 638, 674, 760, 772, 784, 812, 849, 869, 904, 912, 937, 960, 973, 974, 982, 1008, 1021, 1039, 1049, 1062, 1077, 1105, 1110, 1132, 1136, 1175, 1178, 1188, 1219, 1239, 1252, 1276, 1291, 1302, 1313, 1316, 1324, 1344, 1352, 1356, 1363, 1373, 1380, 1386, 1396, 1410, 1413, 1416, 1456, 1465, 1484, 1490, 1496, 1499, 1502, 1505, 1512, 1518, 2991, 3008, 3017, 3019, 3026, 3030, 3034, 3049, 3057, 3063, 3066, 3071, 3072, 3076, 3081, 3107, 3119, 3121, 3170, 3178, 3459
Zero-point energy: 839.0 kJ/mol
Entropy at 298.15 K (vibrations below 60 cm^-1 counted as 60): 509.4 J/(mol K)
Rotational constants (GHz): 0.860, 0.380, 0.321

## CC[C@H]1CCC[C@@H]2C[C@H](S(C)(=O)=O)N[C@H]12, C11H21NO2S

Vibrational wavenumbers, cm⁻¹: 43, 48, 73, 89, 136, 178, 191, 195, 216, 230, 253, 289, 304, 318, 347, 378, 385, 439, 465, 482, 507, 522, 569, 615, 634, 752, 767, 791, 798, 839, 868, 886, 899, 915, 942, 953, 967, 983, 994, 1010, 1028, 1044, 1066, 1083, 1105, 1117, 1130, 1137, 1166, 1179, 1210, 1213, 1247, 1259, 1275, 1289, 1294, 1316, 1319, 1339, 1341, 1352, 1357, 1365, 1374, 1380, 1385, 1400, 1406, 1416, 1419, 1454, 1458, 1470, 1489, 1494, 1496, 1501, 1507, 1509, 1516, 2996, 3007, 3008, 3024, 3032, 3033, 3037, 3049, 3062, 3067, 3067, 3070, 3070, 3081, 3084, 3112, 3115, 3133, 3166, 3183, 3565
Zero-point energy: 838.2 kJ/mol
Entropy at 298.15 K (vibrations below 60 cm^-1 counted as 60): 511.5 J/(mol K)
Rotational constants (GHz): 0.788, 0.430, 0.342